# Binding of pairs of molecules (computed, isolated molecules, best geometry found, against the relaxed molecules far apart, ±0.4 kJ/mol)

pair	interaction energy (kJ/mol)
C#C[C@@H](C)N=O with aniline, Nc1ccccc1	-22.2
CCC(Cl)Cl with tetrahydrofuran, C1CCOC1	-24.7

25
C#C[C@@H](C)N=O and Nc1ccccc1, interaction energy -22.2 kJ/mol
C 3.674 1.714 -2.557
C 2.673 1.599 -1.895
C 1.478 1.446 -1.076
C 0.488 0.446 -1.662
N 1.925 0.890 0.256
O 1.616 1.596 1.181
H 4.550 1.821 -3.145
H 1.012 2.414 -0.884
H 0.959 -0.530 -1.758
H 0.176 0.784 -2.647
H -0.384 0.352 -1.017
N -0.828 0.643 2.752
C -1.113 -0.284 1.751
C -2.313 -0.221 1.036
C -2.614 -1.183 0.080
C -1.727 -2.222 -0.185
C -0.532 -2.285 0.524
C -0.223 -1.328 1.482
H 0.156 0.809 2.889
H -1.331 1.511 2.664
H -3.011 0.581 1.239
H -3.547 -1.117 -0.461
H -1.964 -2.968 -0.929
H 0.171 -3.083 0.331
H 0.709 -1.385 2.028

24
CCC(Cl)Cl and C1CCOC1, interaction energy -24.7 kJ/mol
C -2.832 -0.612 0.737
C -2.225 -0.140 2.050
C -0.728 0.039 1.953
Cl -0.082 0.766 3.441
Cl 0.089 -1.520 1.656
H -3.916 -0.657 0.817
H -2.579 0.072 -0.073
H -2.469 -1.603 0.471
H -2.639 0.831 2.328
H -2.444 -0.834 2.862
H -0.438 0.682 1.127
C 1.667 -0.259 -2.288
C 2.508 -0.140 -1.020
C 1.898 1.087 -0.359
O 0.521 1.118 -0.762
C 0.293 0.125 -1.767
H 1.684 -1.253 -2.728
H 2.002 0.460 -3.035
H 2.363 -1.017 -0.390
H 3.572 -0.020 -1.214
H 1.942 1.051 0.730
H 2.379 2.006 -0.699
H -0.207 -0.737 -1.315
H -0.359 0.555 -2.525